Calculated effects of one substituent (isolated molecules, 298.15 K, from a machine-learned potential, ±1.9 kJ/mol)

Bond dissociation enthalpy

substituent: molecule | product | bond dissociation enthalpy (kJ/mol)
4-nitrophenyl: NC(CBr)c1ccc([N+](=O)[O-])cc1 | N[CH]c1ccc([N+](=O)[O-])cc1 + [CH2]Br | 291
cyano: N#CC(N)CBr | N#C[CH]N + [CH2]Br | 304
phenyl: NC(CBr)c1ccccc1 | N[CH]c1ccccc1 + [CH2]Br | 305
carbamoyl: NC(=O)C(N)CBr | N[CH]C(N)=O + [CH2]Br | 310
fluoromethyl: NC(CF)CBr | N[CH]CF + [CH2]Br | 343
aminomethyl: NCC(N)CBr | N[CH]CN + [CH2]Br | 347
allyl: C=CCC(N)CBr | C=CC[CH]N + [CH2]Br | 351
benzyl: NC(CBr)Cc1ccccc1 | N[CH]Cc1ccccc1 + [CH2]Br | 352

allyl: C=CCCC(=O)CC(C)C | C=CCC[C]=O + [CH2]C(C)C | 352
phenyl: CC(C)CC(=O)Cc1ccccc1 | [CH2]C(C)C + O=[C]Cc1ccccc1 | 357
4-fluorophenyl: CC(C)CC(=O)Cc1ccc(F)cc1 | [CH2]C(C)C + O=[C]Cc1ccc(F)cc1 | 357
hydroxymethyl: CC(C)CC(=O)CCO | [CH2]C(C)C + O=[C]CCO | 357
carbamoyl: CC(C)CC(=O)CC(N)=O | [CH2]C(C)C + NC(=O)C[C]=O | 359
fluoro: CC(C)CC(=O)CF | [CH2]C(C)C + O=[C]CF | 359
acetamido: CC(=O)NCC(=O)CC(C)C | CC(=O)NC[C]=O + [CH2]C(C)C | 365
methylsulfonyl: CC(C)CC(=O)CS(C)(=O)=O | [CH2]C(C)C + CS(=O)(=O)C[C]=O | 369

Proton affinity

substituent: molecule | product | proton affinity (kJ/mol)
H: C=CCc1ccno1 | C=CCc1cc[nH+]o1 | 874
4-fluorophenyl: C=CCc1cc(-c2ccc(F)cc2)no1 | C=CCc1cc(-c2ccc(F)cc2)[nH+]o1 | 899
ethyl: C=CCc1cc(CC)no1 | C=CCc1cc(CC)[nH+]o1 | 903
allyl: C=CCc1cc(CC=C)on1 | C=CCc1cc(CC=C)o[nH+]1 | 904
hydroxymethyl: C=CCc1cc(CO)no1 | C=CCc1cc(CO)[nH+]o1 | 905
carboxymethyl: C=CCc1cc(CC(=O)O)no1 | C=CCc1cc(CC(=O)O)[nH+]o1 | 912